## Computed reaction enthalpies from bond strengths (isolated molecules, 298.15 K, bond dissociation enthalpies in kcal/mol, ±0.5 kcal/mol)

NCc1ncccn1 + hydrogen bromide (Br) -> NBr + Cc1ncccn1; broken N-C in NCc1ncccn1 76.2, Br-H in hydrogen bromide (Br) 87.2; formed N-Br in NBr 52.1, C-H in Cc1ncccn1 92.5; ΔH 163.4 - 144.6 = 18.8 kcal/mol